Computed conformers (isolated molecules, atoms numbered as in the SMILES, hydrogens last, from a machine-learned potential, ±0.1 kcal/mol)

**C=CC[C@@H](CN)Cc1ccc(Cl)cc1**

{"conformer": "1", "shape": "C1-C2-C3-C4 -119°; C2-C3-C4-C5 69°; C3-C4-C5-N6 -169°; C4-C5-N6-H23 73°; C3-C4-C7-C8 68°", "delta_e_kcal_per_mol": 0.00}
{"conformer": "2", "shape": "C1-C2-C3-C4 114°; C2-C3-C4-C5 -61°; C3-C4-C5-N6 -169°; C4-C5-N6-H23 73°; C3-C4-C7-C8 61°", "delta_e_kcal_per_mol": 0.48}
{"conformer": "3", "shape": "C1-C2-C3-C4 106°; C2-C3-C4-C5 -64°; C3-C4-C5-N6 -60°; C4-C5-N6-H23 -69°; C3-C4-C7-C8 60°", "delta_e_kcal_per_mol": 0.59}
{"conformer": "4", "shape": "C1-C2-C3-C4 -121°; C2-C3-C4-C5 68°; C3-C4-C5-N6 -171°; C4-C5-N6-H23 59°; C3-C4-C7-C8 63°", "delta_e_kcal_per_mol": 0.73}
{"conformer": "5", "shape": "C1-C2-C3-C4 -111°; C2-C3-C4-C5 -59°; C3-C4-C5-N6 -57°; C4-C5-N6-H23 176°; C3-C4-C7-C8 170°", "delta_e_kcal_per_mol": 0.74}

**C=CC[C@@H](CN)NC(C)=O**

{"conformer": "1", "shape": "C1-C2-C3-C4 -121°; C2-C3-C4-C5 62°; C3-C4-C5-N6 66°; C4-C5-N6-H19 -77°; C3-C4-N7-C8 78°", "delta_e_kcal_per_mol": 0.00}
{"conformer": "2", "shape": "C1-C2-C3-C4 -121°; C2-C3-C4-C5 61°; C3-C4-C5-N6 67°; C4-C5-N6-H19 165°; C3-C4-N7-C8 81°", "delta_e_kcal_per_mol": 0.00}
{"conformer": "3", "shape": "C1-C2-C3-C4 122°; C2-C3-C4-C5 180°; C3-C4-C5-N6 68°; C4-C5-N6-H19 -80°; C3-C4-N7-C8 97°", "delta_e_kcal_per_mol": 0.70}
{"conformer": "4", "shape": "C1-C2-C3-C4 105°; C2-C3-C4-C5 60°; C3-C4-C5-N6 66°; C4-C5-N6-H19 167°; C3-C4-N7-C8 77°", "delta_e_kcal_per_mol": 0.93}
{"conformer": "5", "shape": "C1-C2-C3-C4 -109°; C2-C3-C4-C5 -67°; C3-C4-C5-N6 -65°; C4-C5-N6-H19 -72°; C3-C4-N7-C8 154°", "delta_e_kcal_per_mol": 1.38}

**C=CC[C@@H](CN)OC**

{"conformer": "1", "shape": "C1-C2-C3-C4 125°; C2-C3-C4-C5 -58°; C3-C4-C5-N6 -172°; C4-C5-N6-H17 -61°; C3-C4-O7-C8 79°", "delta_e_kcal_per_mol": 0.00}
{"conformer": "2", "shape": "C1-C2-C3-C4 -120°; C2-C3-C4-C5 71°; C3-C4-C5-N6 -177°; C4-C5-N6-H17 65°; C3-C4-O7-C8 81°", "delta_e_kcal_per_mol": 0.13}
{"conformer": "3", "shape": "C1-C2-C3-C4 111°; C2-C3-C4-C5 67°; C3-C4-C5-N6 -177°; C4-C5-N6-H17 -179°; C3-C4-O7-C8 83°", "delta_e_kcal_per_mol": 0.28}
{"conformer": "4", "shape": "C1-C2-C3-C4 106°; C2-C3-C4-C5 54°; C3-C4-C5-N6 55°; C4-C5-N6-H17 61°; C3-C4-O7-C8 69°", "delta_e_kcal_per_mol": 0.29}
{"conformer": "5", "shape": "C1-C2-C3-C4 111°; C2-C3-C4-C5 60°; C3-C4-C5-N6 60°; C4-C5-N6-H17 -71°; C3-C4-O7-C8 161°", "delta_e_kcal_per_mol": 0.94}

**C=CC[C@@H](CN)c1ccc(C(F)(F)F)cc1**

{"conformer": "1", "shape": "C1-C2-C3-C4 119°; C2-C3-C4-C5 175°; C3-C4-C5-N6 -174°; C4-C5-N6-H25 177°; C3-C4-C7-C8 122°", "delta_e_kcal_per_mol": 0.00}
{"conformer": "2", "shape": "C1-C2-C3-C4 -121°; C2-C3-C4-C5 66°; C3-C4-C5-N6 -174°; C4-C5-N6-H25 175°; C3-C4-C7-C8 -61°", "delta_e_kcal_per_mol": 0.08}
{"conformer": "3", "shape": "C1-C2-C3-C4 -117°; C2-C3-C4-C5 176°; C3-C4-C5-N6 65°; C4-C5-N6-H25 -167°; C3-C4-C7-C8 142°", "delta_e_kcal_per_mol": 0.58}
{"conformer": "4", "shape": "C1-C2-C3-C4 122°; C2-C3-C4-C5 174°; C3-C4-C5-N6 64°; C4-C5-N6-H25 74°; C3-C4-C7-C8 -40°", "delta_e_kcal_per_mol": 0.64}
{"conformer": "5", "shape": "C1-C2-C3-C4 118°; C2-C3-C4-C5 172°; C3-C4-C5-N6 -63°; C4-C5-N6-H25 -73°; C3-C4-C7-C8 122°", "delta_e_kcal_per_mol": 0.79}